**Computed enthalpies of isomers (isolated molecules, 298.15 K)**

C17H30O2 (±0.04 eV):

| isomer | relative enthalpy (eV) |
| --- | --- |
| CCCC(=O)[C@H]1C[C@H]2CCCC[C@@H]2[C@@H]1CCCCO | 0.000 |
| CC(C)(C)[C@H](O)[C@H]1CCC[C@H]2C[C@H]3COCC[C@@H]3[C@H]21 | 0.255 |
| CO[C@H]1CC[C@@]2(OC3CCCCCC3)CCCC[C@@H]12 | 0.673 |

C9H10N2O (±0.01 eV):

| isomer | relative enthalpy (eV) |
| --- | --- |
| CC(=O)N/C=C/c1ccncc1 | 0.000 |
| CC(=O)N/C=C\c1ccncc1 | 0.093 |